Computed bond lengths and angles (isolated molecules, atoms numbered as in the SMILES, hydrogens last):

CN(C)CC(=O)c1ccc(C=O)[nH]1:

bond: length (Å)
C1-N2: 1.456
N2-C3: 1.458
N2-C4: 1.456
C4-C5: 1.524
C5=O6: 1.216
C5-C7: 1.467
C7:C8: 1.392
C8:C9: 1.402
C9:C10: 1.393
C10-C11: 1.451
C11=O12: 1.216
C10:N13: 1.357
N13:C7: 1.363

angle: value (degrees)
C1-N2-C3: 110.2
C1-N2-C4: 110.2
C3-N2-C4: 110.2
N2-C4-C5: 114.8
C4-C5-O6: 119.8
C4-C5-C7: 119.4
O6-C5-C7: 120.7
C5-C7-C8: 128.4
C5-C7-N13: 123.4
C8-C7-N13: 108.1
C7-C8-C9: 107.0
C8-C9-C10: 107.3
C9-C10-C11: 130.6
C9-C10-N13: 108.1

C=C(C)[C@H](O)/C=C/OC:

bond: length (Å)
C1=C2: 1.332
C2-C3: 1.499
C2-C4: 1.508
C4-O5: 1.423
C4-C6: 1.500
C6=C7: 1.337
C7-O8: 1.350
O8-C9: 1.416

angle: value (degrees)
C1-C2-C3: 123.0
C1-C2-C4: 122.1
C3-C2-C4: 114.9
C2-C4-O5: 109.1
C2-C4-C6: 111.3
O5-C4-C6: 110.6
C4-C6-C7: 121.1
C6-C7-O8: 128.0
C7-O8-C9: 115.6

C=C(C)[C@H](O)/C=C\OC:

bond: length (Å)
C1=C2: 1.333
C2-C3: 1.499
C2-C4: 1.507
C4-O5: 1.423
C4-C6: 1.501
C6=C7: 1.334
C7-O8: 1.359
O8-C9: 1.418

angle: value (degrees)
C1-C2-C3: 123.2
C1-C2-C4: 122.1
C3-C2-C4: 114.8
C2-C4-O5: 109.2
C2-C4-C6: 110.8
O5-C4-C6: 110.2
C4-C6-C7: 124.7
C6-C7-O8: 122.4
C7-O8-C9: 113.8

C[C@H]1C[C@H](OC(=O)c2cc([N+](=O)[O-])ccc2CCO)C[C@H]1B(O)O:

bond: length (Å)
C1-C2: 1.520
C2-C3: 1.528
C3-C4: 1.514
C4-O5: 1.454
O5-C6: 1.337
C6=O7: 1.206
C6-C8: 1.501
C8:C9: 1.397
C9:C10: 1.379
C10-N11: 1.468
N11=O12: 1.221
N11-O13: 1.223
C10:C14: 1.386
C14:C15: 1.384
C15:C16: 1.400
C16-C17: 1.505
C17-C18: 1.528
C18-O19: 1.417
C4-C20: 1.528
C20-C21: 1.555
C21-B22: 1.580
B22-O23: 1.363
B22-O24: 1.367
C21-C2: 1.560
C16:C8: 1.408

angle: value (degrees)
C1-C2-C3: 113.9
C1-C2-C21: 115.9
C3-C2-C21: 103.1
C2-C3-C4: 103.6
C3-C4-O5: 105.7
C3-C4-C20: 104.3
O5-C4-C20: 110.9
C4-O5-C6: 115.7
O5-C6-O7: 123.4
O5-C6-C8: 114.0
O7-C6-C8: 122.6
C6-C8-C9: 113.6
C6-C8-C16: 126.4
C9-C8-C16: 120.0

C[C@H]1C[C@@H](OC(=O)c2cc([N+](=O)[O-])ccc2CCO)C[C@H]1B(O)O:

bond: length (Å)
C1-C2: 1.519
C2-C3: 1.535
C3-C4: 1.535
C4-O5: 1.462
O5-C6: 1.336
C6=O7: 1.206
C6-C8: 1.499
C8:C9: 1.396
C9:C10: 1.380
C10-N11: 1.468
N11=O12: 1.221
N11-O13: 1.223
C10:C14: 1.386
C14:C15: 1.384
C15:C16: 1.400
C16-C17: 1.506
C17-C18: 1.524
C18-O19: 1.434
C4-C20: 1.529
C20-C21: 1.544
C21-B22: 1.580
B22-O23: 1.367
B22-O24: 1.369
C21-C2: 1.537
C16:C8: 1.400

angle: value (degrees)
C1-C2-C3: 114.1
C1-C2-C21: 117.0
C3-C2-C21: 103.3
C2-C3-C4: 105.3
C3-C4-O5: 111.3
C3-C4-C20: 106.1
O5-C4-C20: 107.9
C4-O5-C6: 114.1
O5-C6-O7: 124.3
O5-C6-C8: 113.7
O7-C6-C8: 121.9
C6-C8-C9: 114.3
C6-C8-C16: 125.3
C9-C8-C16: 120.3